Conformers, calculated (gas phase, atoms numbered as in the SMILES, hydrogens last, ±0.4 kJ/mol):

NS(=O)(=O)C1CCCCC1:

{"conformer": "1", "shape": "H11-N1-S2-O3 3°; N1-S2-C5-C6 -63°; S2 on C5 equatorial", "energy_above_the_lowest_kj_per_mol": 0.00}
{"conformer": "2", "shape": "H11-N1-S2-O3 -130°; N1-S2-C5-C6 -60°; S2 on C5 equatorial", "energy_above_the_lowest_kj_per_mol": 0.38}
{"conformer": "3", "shape": "H11-N1-S2-O3 -131°; N1-S2-C5-C6 -60°", "energy_above_the_lowest_kj_per_mol": 25.02}
{"conformer": "4", "shape": "H11-N1-S2-O3 127°; N1-S2-C5-C6 -64°", "energy_above_the_lowest_kj_per_mol": 25.02}
{"conformer": "5", "shape": "H11-N1-S2-O3 -129°; N1-S2-C5-C6 -67°", "energy_above_the_lowest_kj_per_mol": 25.18}

O=[N+]([O-])[C@@H]1CCCc2c(ccc3ccnnc23)C1:

{"conformer": "1", "shape": "O1-N2-C4-C5 -106°", "energy_above_the_lowest_kj_per_mol": 0.00}
{"conformer": "2", "shape": "O1-N2-C4-C5 92°", "energy_above_the_lowest_kj_per_mol": 7.07}
{"conformer": "3", "shape": "O1-N2-C4-C5 84°", "energy_above_the_lowest_kj_per_mol": 14.40}
{"conformer": "4", "shape": "O1-N2-C4-C5 -122°", "energy_above_the_lowest_kj_per_mol": 17.68}
{"conformer": "5", "shape": "O1-N2-C4-C5 -178°", "energy_above_the_lowest_kj_per_mol": 18.69}

CC(=O)N[C@@H]1C[C@@H]2CS[C@@H]3OCCCC[C@]23C1:

{"conformer": "1", "shape": "C1-C2-N4-C5 178°; C2-N4-C5-C6 -74°", "energy_above_the_lowest_kj_per_mol": 0.00}
{"conformer": "2", "shape": "C1-C2-N4-C5 -179°; C2-N4-C5-C6 -70°", "energy_above_the_lowest_kj_per_mol": 0.13}
{"conformer": "3", "shape": "C1-C2-N4-C5 177°; C2-N4-C5-C6 -163°", "energy_above_the_lowest_kj_per_mol": 6.33}
{"conformer": "4", "shape": "C1-C2-N4-C5 -176°; C2-N4-C5-C6 -70°", "energy_above_the_lowest_kj_per_mol": 6.56}
{"conformer": "5", "shape": "C1-C2-N4-C5 15°; C2-N4-C5-C6 -162°", "energy_above_the_lowest_kj_per_mol": 8.46}